## Calculated bond strengths (isolated molecules, 298.15 K, some bonds left out, ±0.5 kcal/mol)

### C=CC1CN(c2ccccc2)CCO1

{"bond": "C-H", "radicals_formed": "C=C[C]1CN(c2ccccc2)CCO1 + hydrogen atom ([H])", "bond_dissociation_enthalpy_kcal_per_mol": 83.0}
{"bond": "C-H", "radicals_formed": "C=CC1CN(c2ccccc2)[CH]CO1 + hydrogen atom ([H])", "bond_dissociation_enthalpy_kcal_per_mol": 91.4}
{"bond": "C-H", "radicals_formed": "C=CC1[CH]N(c2ccccc2)CCO1 + hydrogen atom ([H])", "bond_dissociation_enthalpy_kcal_per_mol": 91.7}
{"bond": "C-N", "radicals_formed": "C=CC1C[N]CCO1 + phenyl radical ([c]1ccccc1)", "bond_dissociation_enthalpy_kcal_per_mol": 95.2}
{"bond": "C-H", "radicals_formed": "C=CC1CN(c2ccccc2)C[CH]O1 + hydrogen atom ([H])", "bond_dissociation_enthalpy_kcal_per_mol": 97.4}
{"bond": "C-C", "radicals_formed": "vinyl radical ([CH]=C) + [CH]1CN(c2ccccc2)CCO1", "bond_dissociation_enthalpy_kcal_per_mol": 99.2}
{"bond": "C-H", "radicals_formed": "C=[C]C1CN(c2ccccc2)CCO1 + hydrogen atom ([H])", "bond_dissociation_enthalpy_kcal_per_mol": 109.6}
{"bond": "C-H", "radicals_formed": "C=CC1CN(c2[c]cccc2)CCO1 + hydrogen atom ([H])", "bond_dissociation_enthalpy_kcal_per_mol": 111.3}
{"bond": "C-H", "radicals_formed": "[CH]=CC1CN(c2ccccc2)CCO1 + hydrogen atom ([H])", "bond_dissociation_enthalpy_kcal_per_mol": 111.5}
{"bond": "C-H", "radicals_formed": "C=CC1CN(c2c[c]ccc2)CCO1 + hydrogen atom ([H])", "bond_dissociation_enthalpy_kcal_per_mol": 112.2}
{"bond": "C-H", "radicals_formed": "C=CC1CN(c2cc[c]cc2)CCO1 + hydrogen atom ([H])", "bond_dissociation_enthalpy_kcal_per_mol": 113.5}

### C=CN1CCOC(Br)C1

{"bond": "C-Br", "radicals_formed": "C=CN1C[CH]OCC1 + bromine atom ([Br])", "bond_dissociation_enthalpy_kcal_per_mol": 70.1}
{"bond": "C-H", "radicals_formed": "C=CN1[CH]COC(Br)C1 + hydrogen atom ([H])", "bond_dissociation_enthalpy_kcal_per_mol": 92.0}
{"bond": "C-N", "radicals_formed": "vinyl radical ([CH]=C) + BrC1C[N]CCO1", "bond_dissociation_enthalpy_kcal_per_mol": 97.1}
{"bond": "C-H", "radicals_formed": "C=CN1CCO[C](Br)C1 + hydrogen atom ([H])", "bond_dissociation_enthalpy_kcal_per_mol": 97.9}
{"bond": "C-H", "radicals_formed": "C=CN1C[CH]OC(Br)C1 + hydrogen atom ([H])", "bond_dissociation_enthalpy_kcal_per_mol": 99.2}
{"bond": "C-H", "radicals_formed": "C=[C]N1CCOC(Br)C1 + hydrogen atom ([H])", "bond_dissociation_enthalpy_kcal_per_mol": 107.7}
{"bond": "C-H", "radicals_formed": "[CH]=CN1CCOC(Br)C1 + hydrogen atom ([H])", "bond_dissociation_enthalpy_kcal_per_mol": 112.4}